Deprotonation enthalpy by substituent, calculated (gas phase, 298.15 K, machine-learned potential, ±2 kJ/mol)

substituent: molecule | product | deprotonation enthalpy (kJ/mol)
cyano: N#CCC(C(=O)O)C(=O)O | N#CCC(C(=O)[O-])C(=O)O | 1298
cyanomethyl: N#CCCC(C(=O)O)C(=O)O | N#CCCC(C(=O)[O-])C(=O)O | 1306
fluoro: O=C(O)C(CF)C(=O)O | O=C([O-])C(CF)C(=O)O | 1320
trimethylsilyl: C[Si](C)(C)CC(C(=O)O)C(=O)O | C[Si](C)(C)CC(C(=O)[O-])C(=O)O | 1330
phenyl: O=C(O)C(Cc1ccccc1)C(=O)O | O=C([O-])C(Cc1ccccc1)C(=O)O | 1332
vinyl: C=CCC(C(=O)O)C(=O)O | C=CCC(C(=O)[O-])C(=O)O | 1333
tert-butyl: CC(C)(C)CC(C(=O)O)C(=O)O | CC(C)(C)CC(C(=O)[O-])C(=O)O | 1336
H: CC(C(=O)O)C(=O)O | CC(C(=O)[O-])C(=O)O | 1337

formyl: COCNS(=O)(=O)c1cccc(C=O)c1 | COC[N-]S(=O)(=O)c1cccc(C=O)c1 | 1397
chloro: COCNS(=O)(=O)c1cccc(Cl)c1 | COC[N-]S(=O)(=O)c1cccc(Cl)c1 | 1400
bromo: COCNS(=O)(=O)c1cccc(Br)c1 | COC[N-]S(=O)(=O)c1cccc(Br)c1 | 1401
carbamoyl: COCNS(=O)(=O)c1cccc(C(N)=O)c1 | COC[N-]S(=O)(=O)c1cccc(C(N)=O)c1 | 1401
acetyl: COCNS(=O)(=O)c1cccc(C(C)=O)c1 | COC[N-]S(=O)(=O)c1cccc(C(C)=O)c1 | 1401
trifluoromethyl: COCNS(=O)(=O)c1cccc(C(F)(F)F)c1 | COC[N-]S(=O)(=O)c1cccc(C(F)(F)F)c1 | 1404
methoxycarbonyl: COCNS(=O)(=O)c1cccc(C(=O)OC)c1 | COC[N-]S(=O)(=O)c1cccc(C(=O)OC)c1 | 1405
fluoro: COCNS(=O)(=O)c1cccc(F)c1 | COC[N-]S(=O)(=O)c1cccc(F)c1 | 1405
ethynyl: C#Cc1cccc(S(=O)(=O)NCOC)c1 | C#Cc1cccc(S(=O)(=O)[N-]COC)c1 | 1408
mercapto: COCNS(=O)(=O)c1cccc(S)c1 | COC[N-]S(=O)(=O)c1cccc(S)c1 | 1409
hydroxymethyl: COCNS(=O)(=O)c1cccc(CO)c1 | COC[N-]S(=O)(=O)c1cccc(CO)c1 | 1411
methylthio: COCNS(=O)(=O)c1cccc(SC)c1 | COC[N-]S(=O)(=O)c1cccc(SC)c1 | 1414
hydroxy: COCNS(=O)(=O)c1cccc(O)c1 | COC[N-]S(=O)(=O)c1cccc(O)c1 | 1415
acetoxy: COCNS(=O)(=O)c1cccc(OC(C)=O)c1 | COC[N-]S(=O)(=O)c1cccc(OC(C)=O)c1 | 1415
H: COCNS(=O)(=O)c1ccccc1 | COC[N-]S(=O)(=O)c1ccccc1 | 1419
methoxy: COCNS(=O)(=O)c1cccc(OC)c1 | COC[N-]S(=O)(=O)c1cccc(OC)c1 | 1419
aminomethyl: COCNS(=O)(=O)c1cccc(CN)c1 | COC[N-]S(=O)(=O)c1cccc(CN)c1 | 1422
ethyl: CCc1cccc(S(=O)(=O)NCOC)c1 | CCc1cccc(S(=O)(=O)[N-]COC)c1 | 1423
amino: COCNS(=O)(=O)c1cccc(N)c1 | COC[N-]S(=O)(=O)c1cccc(N)c1 | 1425
dimethylamino: COCNS(=O)(=O)c1cccc(N(C)C)c1 | COC[N-]S(=O)(=O)c1cccc(N(C)C)c1 | 1430

nitro: CCCC(O)C[N+](=O)[O-] | CCCC(O)[CH-][N+](=O)[O-] | 1453
formyl: CCCC(O)CC=O | CCCC(O)[CH-]C=O | 1481
acetyl: CCCC(O)CC(C)=O | CCCC(O)[CH-]C(C)=O | 1493
methylsulfonyl: CCCC(O)CS(C)(=O)=O | CCCC(O)[CH-]S(C)(=O)=O | 1505
carboxy: CCCC(O)CC(=O)O | CCCC(O)[CH-]C(=O)O | 1510
methoxycarbonyl: CCCC(O)CC(=O)OC | CCCC(O)[CH-]C(=O)OC | 1522
cyano: CCCC(O)CC#N | CCCC(O)[CH-]C#N | 1523
carbamoyl: CCCC(O)CC(N)=O | CCCC(O)[CH-]C(N)=O | 1531